## Computed isomers (isolated molecules, 298.15 K)

### C9H17N (±0.8 kJ/mol)

{"isomer": "C=C[C@@H]1CC[C@@H](CN)CC1", "delta_h_relative_to_the_lowest_isomer_listed_kj_per_mol": 0}
{"isomer": "C=C[C@@H]1CC[C@H](CN)CC1", "delta_h_relative_to_the_lowest_isomer_listed_kj_per_mol": 7}

### C6H10BrClS (±0.8 kJ/mol)

{"isomer": "S[C@H]1CC[C@@H](Cl)[C@H](Br)C1", "delta_h_relative_to_the_lowest_isomer_listed_kj_per_mol": 0}
{"isomer": "S[C@H]1CC[C@H](Cl)[C@@H](Br)C1", "delta_h_relative_to_the_lowest_isomer_listed_kj_per_mol": 7}
{"isomer": "S[C@H]1CC[C@@H](Cl)[C@@H](Br)C1", "delta_h_relative_to_the_lowest_isomer_listed_kj_per_mol": 7}
{"isomer": "S[C@H]1CC[C@H](Cl)[C@H](Br)C1", "delta_h_relative_to_the_lowest_isomer_listed_kj_per_mol": 7}

### C6H10N4O3 (±2 kJ/mol)

{"isomer": "Nc1onnc1C(=O)NCCCO", "delta_h_relative_to_the_lowest_isomer_listed_kj_per_mol": 0}
{"isomer": "CC(C)OC(=O)c1nnnn1CO", "delta_h_relative_to_the_lowest_isomer_listed_kj_per_mol": 25}
{"isomer": "Cn1nccc1OCN(N)C(=O)O", "delta_h_relative_to_the_lowest_isomer_listed_kj_per_mol": 36}
{"isomer": "NN[C@H](O)OCc1cc(O)cnn1", "delta_h_relative_to_the_lowest_isomer_listed_kj_per_mol": 138}
{"isomer": "C[C@H](OC/C=N/O)Oc1ncn[nH]1", "delta_h_relative_to_the_lowest_isomer_listed_kj_per_mol": 150}
{"isomer": "CON(/C=N/O)c1nc(CN)co1", "delta_h_relative_to_the_lowest_isomer_listed_kj_per_mol": 334}

### C11H9N (±2 kJ/mol)

{"isomer": "N#C/C=C\\C=C\\c1ccccc1", "delta_h_relative_to_the_lowest_isomer_listed_kj_per_mol": 0}
{"isomer": "C=C/C=C/c1ccc(C#N)cc1", "delta_h_relative_to_the_lowest_isomer_listed_kj_per_mol": 6}

### C11H14OS (±1 kJ/mol)

{"isomer": "COc1ccc(C/C=C\\SC)cc1", "delta_h_relative_to_the_lowest_isomer_listed_kj_per_mol": 0}
{"isomer": "COc1ccc(C/C=C/SC)cc1", "delta_h_relative_to_the_lowest_isomer_listed_kj_per_mol": 1}

### C6H8F3N3O (±2 kJ/mol)

{"isomer": "CN(C)c1nc(OC(F)(F)F)c[nH]1", "delta_h_relative_to_the_lowest_isomer_listed_kj_per_mol": 0}
{"isomer": "CC(C)n1ncc(OC(F)(F)F)n1", "delta_h_relative_to_the_lowest_isomer_listed_kj_per_mol": 42}
{"isomer": "C[C@H](CCC(F)(F)F)C(=O)N=[N+]=[N-]", "delta_h_relative_to_the_lowest_isomer_listed_kj_per_mol": 55}
{"isomer": "[N-]=[N+]=NC(=O)CCCCC(F)(F)F", "delta_h_relative_to_the_lowest_isomer_listed_kj_per_mol": 58}
{"isomer": "CN(C)Cc1nnc(C(F)(F)F)o1", "delta_h_relative_to_the_lowest_isomer_listed_kj_per_mol": 109}
{"isomer": "N#C[C@@]1(NN)C[C@@H](OC(F)(F)F)C1", "delta_h_relative_to_the_lowest_isomer_listed_kj_per_mol": 141}